**Conformers (computed, isolated molecules, atoms numbered as in the SMILES, hydrogens last, ±0.1 kcal/mol)**

**C#CCNS(=O)(=O)CSC**

conformer: shape | relative energy (kcal/mol)
1: C2-C3-N4-S5 82°; C3-N4-S5-O6 42°; N4-S5-C8-S9 -56°; S5-C8-S9-C10 -81° | 0.00
2: C2-C3-N4-S5 174°; C3-N4-S5-O6 -177°; N4-S5-C8-S9 55°; S5-C8-S9-C10 80° | 2.11
3: C2-C3-N4-S5 179°; C3-N4-S5-O6 -143°; N4-S5-C8-S9 -61°; S5-C8-S9-C10 -81° | 2.20
4: C2-C3-N4-S5 101°; C3-N4-S5-O6 -11°; N4-S5-C8-S9 -60°; S5-C8-S9-C10 -82° | 2.39
5: C2-C3-N4-S5 -124°; C3-N4-S5-O6 14°; N4-S5-C8-S9 59°; S5-C8-S9-C10 82° | 2.49

**C#CCNS(=O)(=O)Cc1ccccc1**

1: C2-C3-N4-S5 174°; C3-N4-S5-O6 147°; N4-S5-C8-C9 56°; S5-C8-C9-C10 81° | 0.00
2: C2-C3-N4-S5 -100°; C3-N4-S5-O6 149°; N4-S5-C8-C9 55°; S5-C8-C9-C10 79° | 0.61
3: C2-C3-N4-S5 176°; C3-N4-S5-O6 176°; N4-S5-C8-C9 -53°; S5-C8-C9-C10 104° | 1.12

**C#CCS(=O)(=O)NCBr**

1: C2-C3-S4-O5 -170°; C3-S4-N7-C8 -80°; S4-N7-C8-Br9 83° | 0.00
2: C2-C3-S4-O5 67°; C3-S4-N7-C8 -80°; S4-N7-C8-Br9 87° | 2.16
3: C2-C3-S4-O5 50°; C3-S4-N7-C8 89°; S4-N7-C8-Br9 -116° | 2.86
4: C2-C3-S4-O5 56°; C3-S4-N7-C8 -120°; S4-N7-C8-Br9 -81° | 3.08